# Computed reaction enthalpies from bond strengths (gas phase, 298.15 K, bond dissociation enthalpies in kcal/mol, from a machine-learned potential, ±0.5 kcal/mol)

C=CC(C#CC)NC=C[SiH3] + methane (C) → ethane (CC) + C#CC(C=C)NC=C[SiH3]: ΔH 7.4 kcal/mol
  broken: C-C in C=CC(C#CC)NC=C[SiH3] 125.5, C-H in methane (C) 104.7
  formed: C-C in ethane (CC) 90.0, C-H in C#CC(C=C)NC=C[SiH3] 132.8

C=CC(C#N)NC=CC(C)C + hydrogen sulfide (S) → CC(C)C=CS + C=CC(N)C#N: ΔH 2.9 kcal/mol
  broken: C-N in C=CC(C#N)NC=CC(C)C 101.3, S-H in hydrogen sulfide (S) 90.9
  formed: C-S in CC(C)C=CS 86.6, N-H in C=CC(N)C#N 102.7